Isomers, computed (gas phase, 298.15 K, from a machine-learned potential, ±0.016 eV)

**C9H12OS**

{"isomer": "CC(=O)c1cscc1C(C)C", "enthalpy_above_the_lowest_of_these_ev": 0.000}
{"isomer": "CO[C@H]1CCCc2sccc21", "enthalpy_above_the_lowest_of_these_ev": 0.468}
{"isomer": "CSCOCc1ccccc1", "enthalpy_above_the_lowest_of_these_ev": 0.615}
{"isomer": "C#CC[C@H](C=C)OC/C=C/S", "enthalpy_above_the_lowest_of_these_ev": 3.547}

**C12H22N2S**

{"isomer": "C1CC[C@H]2NCC[C@H]3CCN[C@@H]3[C@H]2SC1", "enthalpy_above_the_lowest_of_these_ev": 0.000}
{"isomer": "C1CC[C@H]2NCC[C@@H]3CCN[C@H]3[C@H]2SC1", "enthalpy_above_the_lowest_of_these_ev": 0.103}
{"isomer": "C1CC[C@H]2NCC[C@@H]3CCN[C@H]3[C@@H]2SC1", "enthalpy_above_the_lowest_of_these_ev": 0.158}
{"isomer": "C1CC[C@H]2NCC[C@H]3CCN[C@H]3[C@H]2SC1", "enthalpy_above_the_lowest_of_these_ev": 0.292}